**Isomers, calculated (isolated molecules, 298.15 K)**

**C7H6N2O3 (±0.5 kcal/mol)**

isomer: enthalpy above the lowest of these (kcal/mol)
- NC(=O)c1ccnc(C(=O)O)c1: 0.0
- O=C1NC(=O)[C@@H](c2ccco2)N1: 15.0
- CC(=O)c1cnc(C(=O)O)cn1: 20.7
- CC(=O)Oc1ccnc(C=O)n1: 31.6
- CC(=O)c1ccc(C(=O)O)nn1: 36.9
- N#CN[C@@H](C(=O)O)c1ccco1: 45.4
- CC(=O)Oc1cc(CC#N)on1: 64.6
- CC(=O)c1ccc([N+](=O)[O-])cn1: 90.9

**C6H7F3N2O (±0.5 kcal/mol)**

- N#CCCC(=N)OCC(F)(F)F: 0.0
- N#CN1CCO[C@@H](C(F)(F)F)C1: 14.2

**C7H7F2N3O2 (±0.6 kcal/mol)**

- COc1cnncc1/C=N/OC(F)F: 0.0
- O/N=C/c1nccc(C(F)F)c1NO: 0.4

**C14H18O (±0.2 kcal/mol)**

- Cc1ccc([C@@H]2CCC=C[C@H]2CO)cc1: 0.0
- Cc1ccc([C@@H]2CCC=C[C@@H]2CO)cc1: 1.3